Calculated bond dissociation enthalpy by substituent (gas phase, 298.15 K, machine-learned potential, ±0.5 kcal/mol):

{"substituent": "dimethylamino", "molecule": "CN(C)CCCCCCN", "product": "CN(C)CCCC[CH]CN + [H]", "bond_dissociation_enthalpy_kcal_per_mol": 99.0}
{"substituent": "vinyl", "molecule": "C=CCCCCCCN", "product": "C=CCCCC[CH]CN + [H]", "bond_dissociation_enthalpy_kcal_per_mol": 99.2}
{"substituent": "chloro", "molecule": "NCCCCCCCl", "product": "NC[CH]CCCCCl + [H]", "bond_dissociation_enthalpy_kcal_per_mol": 99.3}
{"substituent": "tert-butyl", "molecule": "CC(C)(C)CCCCCCN", "product": "CC(C)(C)CCCC[CH]CN + [H]", "bond_dissociation_enthalpy_kcal_per_mol": 99.6}
{"substituent": "methylsulfonyl", "molecule": "CS(=O)(=O)CCCCCCN", "product": "CS(=O)(=O)CCCC[CH]CN + [H]", "bond_dissociation_enthalpy_kcal_per_mol": 99.8}

{"substituent": "methylthio", "molecule": "CSCC(O)C#N", "product": "CSC[CH]C#N + [OH]", "bond_dissociation_enthalpy_kcal_per_mol": 85.2}
{"substituent": "isopropenyl", "molecule": "C=C(C)CC(O)C#N", "product": "C=C(C)C[CH]C#N + [OH]", "bond_dissociation_enthalpy_kcal_per_mol": 85.7}
{"substituent": "cyano", "molecule": "N#CCC(O)C#N", "product": "N#C[CH]CC#N + [OH]", "bond_dissociation_enthalpy_kcal_per_mol": 85.8}
{"substituent": "4-cyanophenyl", "molecule": "N#Cc1ccc(CC(O)C#N)cc1", "product": "N#C[CH]Cc1ccc(C#N)cc1 + [OH]", "bond_dissociation_enthalpy_kcal_per_mol": 86.2}
{"substituent": "carboxy", "molecule": "N#CC(O)CC(=O)O", "product": "N#C[CH]CC(=O)O + [OH]", "bond_dissociation_enthalpy_kcal_per_mol": 86.4}

{"substituent": "acetyl", "molecule": "CC(=O)C(C=O)NC(=O)c1ccccc1", "product": "CC(=O)C(C=O)NC(=O)c1[c]cccc1 + [H]", "bond_dissociation_enthalpy_kcal_per_mol": 111.2}
{"substituent": "dimethylamino", "molecule": "CN(C)C(C=O)NC(=O)c1ccccc1", "product": "CN(C)C(C=O)NC(=O)c1[c]cccc1 + [H]", "bond_dissociation_enthalpy_kcal_per_mol": 111.2}
{"substituent": "acetoxy", "molecule": "CC(=O)OC(C=O)NC(=O)c1ccccc1", "product": "CC(=O)OC(C=O)NC(=O)c1[c]cccc1 + [H]", "bond_dissociation_enthalpy_kcal_per_mol": 111.3}
{"substituent": "trifluoromethyl", "molecule": "O=CC(NC(=O)c1ccccc1)C(F)(F)F", "product": "O=CC(NC(=O)c1[c]cccc1)C(F)(F)F + [H]", "bond_dissociation_enthalpy_kcal_per_mol": 111.4}
{"substituent": "methylsulfonyl", "molecule": "CS(=O)(=O)C(C=O)NC(=O)c1ccccc1", "product": "CS(=O)(=O)C(C=O)NC(=O)c1[c]cccc1 + [H]", "bond_dissociation_enthalpy_kcal_per_mol": 111.5}